Electron affinities of radicals (calculated, isolated molecules, 298.15 K, machine-learned potential, ±2 kJ/mol)

radical	anion	electron affinity (kJ/mol)
C#C[C](COC(C)=O)C(=O)NCCl	C#C[C-](COC(C)=O)C(=O)NCCl	238.3
C#CC(COC([CH2])=O)C(=O)NCCl	C#CC(COC([CH2-])=O)C(=O)NCCl	253.2
C#CC(COC(C)=O)C(=O)[N]CCl	C#CC(COC(C)=O)C(=O)[N-]CCl	351.3
[C]#CC(COC(C)=O)C(=O)NCCl	[C-]#CC(COC(C)=O)C(=O)NCCl	372.6